# Geometry, calculated (gas phase, Å, at the energy minimum)

## CN(C)CC(=O)/C=C\CC(=O)O, C8H13NO3

Rotational constants (GHz): 2.557, 0.405, 0.381

25
CN(C)CC(=O)/C=C\CC(=O)O
H -1.69 -1.64 -2.28
C -0.21 1.15 -1.22
H -2.50 -0.13 -1.81
H 0.46 0.87 -3.75
C 1.17 -1.09 1.50
N -0.39 -0.02 -2.06
H -0.57 -0.53 -4.07
H -1.31 1.04 -3.67
C 1.14 -0.05 3.76
C -1.60 -0.74 -1.68
C -0.46 0.37 -3.46
O -0.25 1.46 1.13
C 0.37 -0.92 2.76
H 0.62 1.74 -1.62
H 0.22 -1.88 3.23
H 1.88 -1.90 1.51
H 1.66 -0.64 -0.49
C 0.17 0.78 0.20
O 1.73 -0.50 4.70
H 0.59 1.42 2.69
H -1.53 -1.04 -0.63
C 1.08 -0.36 0.38
O 1.11 1.26 3.50
H -1.09 1.80 -1.18
H -0.59 -0.45 2.55

## CN(C)CC(=O)/C=C/CC1CC1, C10H17NO

Rotational constants (GHz): 1.378, 0.448, 0.377

29
CN(C)CC(=O)/C=C/CC1CC1
C -1.24 -1.45 -2.12
C 1.59 1.79 2.80
C 1.33 -1.64 -2.43
H 0.16 -2.43 -0.74
H 1.23 -0.84 -3.15
H -1.32 0.23 2.34
H 0.70 2.71 0.59
O -2.13 2.25 -0.06
C -0.50 0.67 2.92
H -0.61 3.03 1.75
C 0.07 -2.11 -1.77
H 0.26 -3.08 -3.75
H -1.25 -1.23 -3.19
C 0.74 -2.98 -2.79
H 1.26 -3.86 -2.45
C -1.09 1.66 0.18
H 1.27 2.61 3.45
C -1.52 -0.18 -1.37
H -2.07 -2.14 -1.95
H 2.36 2.17 2.12
H 2.24 -1.62 -1.85
H 0.26 -0.02 -0.23
N 0.50 1.23 2.03
H -0.05 -0.12 3.53
H -0.93 1.43 3.59
H 2.04 1.01 3.42
C -0.10 2.24 1.18
H -2.47 0.31 -1.57
C -0.70 0.40 -0.49

## CN(C)CC(=O)/C=C\CC1CC1, C10H17NO

Rotational constants (GHz): 2.513, 0.383, 0.367

29
CN(C)CC(=O)/C=C\CC1CC1
H 1.76 2.29 2.87
H 0.04 2.67 2.68
O -1.45 0.35 -0.12
H 0.65 1.05 2.32
H -1.37 -2.69 -3.21
C -0.29 0.73 -0.10
C 0.01 2.21 0.04
H -2.79 -3.35 -0.53
H 0.01 -3.11 0.88
H 1.82 0.35 -0.44
H 0.09 -3.83 -1.54
C 0.88 -0.16 -0.27
H -1.13 -1.83 0.44
C 0.88 2.11 2.26
H 0.72 4.55 1.16
H -2.28 -4.56 -1.79
H 2.41 4.06 1.42
H -1.87 -1.49 -1.93
C -1.55 -2.49 -2.16
H 1.76 4.15 -0.22
C -2.09 -3.61 -1.31
C 1.53 3.88 0.81
H 0.22 2.59 -0.96
H -0.90 2.70 0.40
C -0.28 -2.40 0.10
N 1.16 2.48 0.88
C -0.67 -3.17 -1.15
H 1.83 -1.99 -0.33
C 0.88 -1.50 -0.18

## CN(C)CC(=O)/C=C\CCN, C8H16N2O

Rotational constants (GHz): 2.884, 0.438, 0.421

27
CN(C)CC(=O)/C=C\CCN
H -1.08 -2.87 -0.95
H 0.12 2.11 3.74
H -1.72 1.59 1.29
H -0.94 0.50 2.45
H 0.27 -3.84 -1.50
H 2.16 -1.85 -0.51
C 1.18 -1.41 -0.63
H -0.37 3.40 0.32
H 1.19 -1.86 -2.70
C -0.38 -3.00 -1.77
C 0.46 -1.72 -1.90
N 0.35 1.92 1.67
H 1.36 -0.49 1.25
C 0.20 2.74 2.86
C -0.79 1.05 1.51
H 1.38 3.40 0.62
H -0.50 -3.49 -3.75
H 0.66 2.14 -0.39
O -1.50 -0.26 -0.34
C 0.72 -0.66 0.39
N -1.12 -3.38 -2.96
C -0.59 0.01 0.42
H -1.77 -2.64 -3.21
H -0.21 -0.91 -2.18
H -0.69 3.39 2.81
C 0.51 2.76 0.49
H 1.08 3.38 2.97

## CN(C)CC(=O)/C=C/CCO, C8H15NO2

Rotational constants (GHz): 1.611, 0.545, 0.472

26
CN(C)CC(=O)/C=C/CCO
H -4.03 -1.11 1.90
C 0.22 -1.25 0.86
C 1.06 2.06 -1.99
C 2.37 1.53 -0.07
H -1.67 -1.19 2.69
H 0.38 -0.41 -1.90
H 3.29 1.40 -0.65
C 1.26 -0.20 -1.29
O 2.22 -2.01 -0.09
N 1.19 1.18 -0.84
H -2.19 0.45 2.26
H -0.92 0.34 0.11
H 2.30 2.56 0.25
C -1.96 -0.54 1.86
H 1.00 3.09 -1.65
H 2.43 0.90 0.82
O -3.04 -2.44 0.78
H -3.50 -0.47 0.35
C 1.30 -1.21 -0.15
C -3.21 -1.10 1.19
H 0.35 -2.01 1.61
H 1.92 1.97 -2.68
H 0.15 1.82 -2.55
H 2.15 -0.39 -1.90
C -0.84 -0.44 0.87
H -2.24 -2.49 0.24

## CN(C)CC(=O)/C=C/CF, C7H12FNO

Rotational constants (GHz): 1.950, 0.667, 0.557

22
CN(C)CC(=O)/C=C/CF
H 1.00 2.68 0.45
H 0.38 1.61 3.22
H 0.84 -0.99 -0.60
O -2.41 -0.56 -0.20
H -0.44 -0.89 1.97
H -0.33 1.88 -0.39
C -0.19 -1.01 -0.91
H -1.61 -1.44 -2.38
C 0.38 -1.97 -3.14
N 0.45 0.83 1.24
C -0.72 -0.01 1.38
C -0.56 -1.45 -2.11
H -0.63 2.67 1.17
H 0.35 -1.36 -4.04
C 0.10 2.08 0.59
C -1.22 -0.52 0.05
C 1.06 1.09 2.53
H 1.36 0.14 2.99
H 1.95 1.70 2.40
H 0.11 -3.00 -3.42
F 1.68 -1.98 -2.68
H -1.56 0.49 1.89